Reaction energies, calculated (isolated molecules, 298.15 K, ±0.6 kcal/mol):

| reaction | type | reaction enthalpy (kcal/mol) | Gibbs energy of reaction (kcal/mol) | log10 K |
| --- | --- | --- | --- | --- |
| CC(=O)CC(C)N(C)C + methane (C) -> acetaldehyde (CC=O) + CCC(C)N(C)C | exchange of groups with methane | 10.5 | 8.3 | -6.1 |
| CC(=O)CC(C)N(C)C + methane (C) -> ethane (CC) + CC(=O)CCN(C)C | exchange of groups with methane | 3.6 | 2.7 | -2.0 |
| CC(=O)CC(C)[N+](=O)[O-] + hydrogen cyanide (C#N) -> CC(CC(C)(O)C#N)[N+](=O)[O-] | addition of hydrogen cyanide to the carbonyl group | -8.5 | 3.5 | -2.6 |
| CC(=O)CC(C)[N+](=O)[O-] + chlorine (ClCl) -> CC(=O)C(Cl)C(C)[N+](=O)[O-] + hydrogen chloride (Cl) | chlorination of a saturated carbon | -25.8 | -25.1 | 18.4 |
| CC(=O)NC(C)C + water (O) -> acetic acid (CC(=O)O) + CC(C)N | hydrolysis of the C(=O)-N bond | 5.4 | 4.5 | -3.3 |
| CC(=O)NC(C)C + methane (C) -> ethane (CC) + CCNC(C)=O | exchange of groups with methane | 5.6 | 4.4 | -3.3 |
| CC(=O)NC(C)CCO + chlorine (ClCl) -> CC(=O)NC(C)(Cl)CCO + hydrogen chloride (Cl) | chlorination of a saturated carbon | -28.2 | -28.0 | 20.5 |
| CC(=O)NC(C)CCO -> C=CC(C)NC(C)=O + water (O) | loss of water | 13.9 | 1.6 | -1.1 |